**Electron affinities of radicals (computed, isolated molecules, 298.15 K, ±0.6 kcal/mol)**

radical                     anion                        electron affinity (kcal/mol)
CC(=O)Nc1cccc(N[CH]C#N)c1   CC(=O)Nc1cccc(N[CH-]C#N)c1   37.2
[CH2]C(=O)NCNc1cccc(S)c1    [CH2-]C(=O)NCNc1cccc(S)c1    44.9
[CH2]C(=O)Nc1cccc(NCC#N)c1  [CH2-]C(=O)Nc1cccc(NCC#N)c1  47.7
[CH2]C(=O)Nc1cccc(NCBr)c1   [CH2-]C(=O)Nc1cccc(NCBr)c1   48.3
CC(=O)Nc1cccc([N]CC#N)c1    CC(=O)Nc1cccc([N-]CC#N)c1    57.2
CC(=O)NCNc1cccc([S])c1      CC(=O)NCNc1cccc([S-])c1      57.8
CC(=O)[N]c1cccc(NCBr)c1     CC(=O)[N-]c1cccc(NCBr)c1     66.0
CC(=O)[N]c1cccc(NCC#N)c1    CC(=O)[N-]c1cccc(NCC#N)c1    66.6
CC(=O)[N]CNc1cccc(S)c1      CC(=O)[N-]CNc1cccc(S)c1      72.5